Conformers, computed (isolated molecules, atoms numbered as in the SMILES, hydrogens last, machine-learned potential, ±0.1 kcal/mol)

C=C/C=C/[C@H](C=O)NC(C)=O

{"conformer": "1", "shape": "C1-C2-C3-C4 -179°; C3-C4-C5-C6 22°; C4-C5-C6-O7 -113°; C4-C5-N8-C9 -153°; C5-N8-C9-C10 -169°", "energy_above_the_lowest_kcal_per_mol": 0.00}
{"conformer": "2", "shape": "C1-C2-C3-C4 179°; C3-C4-C5-C6 -107°; C4-C5-C6-O7 -107°; C4-C5-N8-C9 -166°; C5-N8-C9-C10 -168°", "energy_above_the_lowest_kcal_per_mol": 0.25}
{"conformer": "3", "shape": "C1-C2-C3-C4 180°; C3-C4-C5-C6 134°; C4-C5-C6-O7 29°; C4-C5-N8-C9 76°; C5-N8-C9-C10 -173°", "energy_above_the_lowest_kcal_per_mol": 1.23}
{"conformer": "4", "shape": "C1-C2-C3-C4 -180°; C3-C4-C5-C6 -131°; C4-C5-C6-O7 11°; C4-C5-N8-C9 -150°; C5-N8-C9-C10 176°", "energy_above_the_lowest_kcal_per_mol": 1.41}
{"conformer": "5", "shape": "C1-C2-C3-C4 178°; C3-C4-C5-C6 -14°; C4-C5-C6-O7 75°; C4-C5-N8-C9 -174°; C5-N8-C9-C10 179°", "energy_above_the_lowest_kcal_per_mol": 1.50}

C[S@](=O)CC(=O)Cc1ccccc1

{"conformer": "1", "shape": "C1-S2-C4-C5 56°; S2-C4-C5-O6 -101°; C4-C5-C7-C8 53°; C5-C7-C8-C9 -102°", "energy_above_the_lowest_kcal_per_mol": 0.00}
{"conformer": "2", "shape": "C1-S2-C4-C5 -180°; S2-C4-C5-O6 104°; C4-C5-C7-C8 -59°; C5-C7-C8-C9 -76°", "energy_above_the_lowest_kcal_per_mol": 1.47}
{"conformer": "3", "shape": "C1-S2-C4-C5 59°; S2-C4-C5-O6 -92°; C4-C5-C7-C8 -167°; C5-C7-C8-C9 91°", "energy_above_the_lowest_kcal_per_mol": 1.50}
{"conformer": "4", "shape": "C1-S2-C4-C5 54°; S2-C4-C5-O6 -99°; C4-C5-C7-C8 -143°; C5-C7-C8-C9 -83°", "energy_above_the_lowest_kcal_per_mol": 1.52}

COc1ccc(/C=N/CS(C)(=O)=O)cc1

{"conformer": "1", "shape": "C1-O2-C3-C4 -180°; C5-C6-C7-N8 -1°; C7-N8-C9-S10 96°; N8-C9-S10-C11 56°", "energy_above_the_lowest_kcal_per_mol": 0.00}
{"conformer": "2", "shape": "C1-O2-C3-C4 180°; C5-C6-C7-N8 -1°; C7-N8-C9-S10 -100°; N8-C9-S10-C11 -58°", "energy_above_the_lowest_kcal_per_mol": 0.03}
{"conformer": "3", "shape": "C1-O2-C3-C4 -178°; C5-C6-C7-N8 -179°; C7-N8-C9-S10 100°; N8-C9-S10-C11 57°", "energy_above_the_lowest_kcal_per_mol": 0.26}
{"conformer": "4", "shape": "C1-O2-C3-C4 179°; C5-C6-C7-N8 -178°; C7-N8-C9-S10 -125°; N8-C9-S10-C11 53°", "energy_above_the_lowest_kcal_per_mol": 2.12}